Distorted molecules, computed positions (Å), displacements from the relaxed shape (Å), forces (kJ/mol/Å, ±0.9) and work on the way back, half of force times distance (kJ/mol). Atoms in the order of the SMILES, hydrogens last

# NC(=O)C[C@H](N)CCl

N1: at (0.575, -2.086, 0.881); moved by (-0.016, 0.011, -0.024); force (-54.2, -134.2, 53.3); work (0.9)
C2: at (-0.616, -1.469, 1.204); moved by (-0.046, 0.012, -0.014); force (269.0, -23.0, -45.1); work (6.0)
O3: at (-1.473, -2.009, 1.828); moved by (-0.001, 0.012, -0.006); force (-160.9, -90.8, 81.5); work (0.7)
C4: at (-0.702, -0.042, 0.799); moved by (-0.010, -0.009, 0.033); force (-64.3, 69.7, -125.9); work (2.1)
C5: at (-0.009, 0.318, -0.538); moved by (0.030, 0.004, 0.034); force (-269.8, -49.3, -97.3); work (5.8)
N6: at (1.385, 0.313, -0.409); moved by (-0.030, 0.028, 0.034); force (202.4, -112.3, -281.5); work (9.4)
C7: at (-0.577, 1.676, -1.004); moved by (0.013, 0.025, 0.042); force (-109.0, -272.9, -237.5); work (9.1)
Cl8: at (0.105, 2.078, -2.635); moved by (0.004, -0.031, -0.007); force (-8.4, 7.9, 45.3); work (0.3)
H9: at (0.698, -3.078, 1.152); moved by (-0.022, -0.034, -0.058); force (-24.9, 125.6, -24.9); work (1.1)
H10: at (1.332, -1.594, 0.446); moved by (0.016, -0.009, 0.021); force (-0.1, 25.0, -17.8); work (0.3)
H11: at (-0.232, 0.583, 1.534); moved by (0.030, -0.015, -0.016); force (2.5, 24.4, 73.0); work (0.7)
H12: at (-1.790, 0.174, 0.761); moved by (-0.031, -0.004, 0.023); force (69.3, 11.9, 2.8); work (1.1)
H13: at (-0.333, -0.461, -1.317); moved by (-0.021, -0.018, -0.007); force (59.6, 99.0, 95.2); work (1.8)
H14: at (1.732, 0.978, 0.215); moved by (0.016, -0.023, 0.007); force (41.2, 122.6, 116.7); work (0.7)
H15: at (1.839, 0.519, -1.350); moved by (-0.003, 0.013, -0.015); force (-78.2, -37.2, 167.3); work (1.4)
H16: at (-1.667, 1.627, -1.164); moved by (0.001, 0.017, 0.011); force (49.9, 3.4, 19.6); work (-0.2)
H17: at (-0.334, 2.410, -0.350); moved by (0.003, -0.038, -0.002); force (75.8, 230.3, 175.5); work (4.4)

Sum of the work: 45.7 kJ/mol. Energy above the relaxed shape: 45.0 kJ/mol

# C=C(C)/C=C/N(C)COC

C1: at (-1.273, 1.295, -3.089); moved by (0.000, 0.000, 0.000); force (0.1, 0.4, 1.5); work (0.0)
C2: at (-1.237, 1.102, -1.760); moved by (0.000, 0.000, 0.000); force (-0.3, 1.7, -0.5); work (0.0)
C3: at (-1.928, 2.056, -0.828); moved by (0.000, 0.000, 0.000); force (-1.2, -0.7, -1.2); work (0.0)
C4: at (-0.523, -0.034, -1.195); moved by (0.000, 0.000, 0.000); force (3.7, -4.8, -0.9); work (0.0)
C5: at (-0.462, -0.292, 0.127); moved by (0.000, 0.000, 0.000); force (-11.1, 4.1, 6.0); work (0.0)
N6: at (0.142, -1.380, 0.720); moved by (0.000, 0.000, 0.000); force (23.9, -29.0, 30.3); work (0.0)
C7: at (0.903, -2.284, -0.109); moved by (0.000, 0.000, 0.000); force (4.2, 1.3, -3.5); work (0.0)
C8: at (0.506, -1.311, 2.102); moved by (0.000, 0.000, 0.000); force (-3.0, -306.2, 120.1); work (0.0)
O9: at (1.826, -0.877, 2.351); moved by (0.000, 0.000, 0.000); force (-23.6, -46.7, 6.2); work (0.0)
C10: at (2.042, 0.467, 1.969); moved by (0.000, 0.000, 0.000); force (-6.0, 6.5, -3.4); work (0.0)
H11: at (-0.780, 0.611, -3.766); moved by (0.000, 0.000, 0.000); force (0.6, -0.5, -0.3); work (0.0)
H12: at (-1.796, 2.137, -3.518); moved by (0.000, 0.000, 0.000); force (-0.5, 0.3, -0.2); work (0.0)
H13: at (-2.408, 2.857, -1.387); moved by (0.000, 0.000, 0.000); force (0.7, -0.6, 0.4); work (0.0)
H14: at (-1.221, 2.503, -0.128); moved by (0.000, 0.000, 0.000); force (0.3, 0.5, 0.3); work (0.0)
H15: at (-2.691, 1.544, -0.239); moved by (0.000, 0.000, 0.000); force (-0.1, 0.4, 0.4); work (0.0)
H16: at (-0.027, -0.692, -1.899); moved by (0.000, 0.000, 0.000); force (-1.7, 1.7, 2.0); work (0.0)
H17: at (-0.947, 0.370, 0.834); moved by (0.000, 0.000, 0.000); force (-0.2, 0.8, -0.7); work (0.0)
H18: at (1.278, -3.096, 0.508); moved by (0.000, 0.000, 0.000); force (-1.5, 0.7, 2.4); work (0.0)
H19: at (0.265, -2.696, -0.890); moved by (0.000, 0.000, 0.000); force (-1.2, 0.8, -1.4); work (0.0)
H20: at (1.756, -1.788, -0.583); moved by (0.000, 0.000, 0.000); force (-1.4, -0.7, 0.3); work (0.0)
H21: at (0.444, -2.604, 2.672); moved by (-0.015, -0.299, 0.131); force (19.7, 393.6, -169.9); work (70.1)
H22: at (-0.209, -0.650, 2.603); moved by (0.000, 0.000, 0.000); force (-0.2, -21.6, 11.4); work (0.0)
H23: at (1.956, 0.599, 0.889); moved by (0.000, 0.000, 0.000); force (-0.1, 0.2, -0.3); work (0.0)
H24: at (3.048, 0.727, 2.286); moved by (0.000, 0.000, 0.000); force (-1.1, -2.2, 0.6); work (0.0)
H25: at (1.327, 1.134, 2.462); moved by (0.000, 0.000, 0.000); force (0.0, 0.2, 0.2); work (0.0)

Sum of the work: 70.1 kJ/mol. Energy above the relaxed shape: 95.3 kJ/mol